Computed heats of reaction (isolated molecules, 298.15 K, ±3 kJ/mol)

| reaction | type | heat of reaction (kJ/mol) |
| --- | --- | --- |
| C=CC1CCC(=O)C(O)C1 + CN ⇌ C=CC1CCC(=NC)C(O)C1 + O | imine formation with methylamine | 10 |
| C=CC1CCC(=O)C(O)C1 + CO ⇌ C=CC1CCC(O)(OC)C(O)C1 | addition of methanol to the carbonyl group | -47 |
| CN(C)c1cccc2cc(Cl)[nH]c12 + ClCl ⇌ CN(C)c1ccc(Cl)c2cc(Cl)[nH]c12 + Cl | chlorination of the aromatic ring | -130 |
| CN(C)c1cccc2cc(Cl)[nH]c12 + ClCl ⇌ CN(CCl)c1cccc2cc(Cl)[nH]c12 + Cl | chlorination of a saturated carbon | -143 |
| CC(=O)c1cccc(NC(=O)CC(N)=O)c1 + O ⇌ CC(=O)c1cccc(NC(=O)CC(=O)O)c1 + N | hydrolysis of the C(=O)-N bond | 12 |
| CC(=O)c1cccc(NC(=O)CC(N)=O)c1 + ClCl ⇌ NC(=O)CC(=O)Nc1cccc(C(=O)CCl)c1 + Cl | chlorination of a saturated carbon | -100 |
| FCOc1cccc(Br)c1 + Cl ⇌ FCOc1cccc(Cl)c1 + Br | exchange of bromine for chlorine | 4 |
| FCOc1cccc(Br)c1 + ClCl ⇌ FCOc1cc(Br)ccc1Cl + Cl | chlorination of the aromatic ring | -112 |
| OCCCC1CC1 + ClCl ⇌ OCCCC1(Cl)CC1 + Cl | chlorination of a saturated carbon | -132 |
| OCCCC1CC1 + [H][H] ⇌ CCCCCCO | opening of the three-membered ring with hydrogen | -150 |
| C=C(C)CC(=O)OOC + Cl ⇌ COOC(=O)CC(C)(C)Cl | addition of hydrogen chloride to the C=C bond | -71 |
| C=C(C)CC(=O)OOC + Br ⇌ COOC(=O)CC(C)CBr | addition of hydrogen bromide to the C=C bond | -68 |